**Geometry, computed (gas phase, Å, at the energy minimum)**

48
C14H25N5O4
H -0.8065 -1.0774 -4.2538
H 3.8825 -1.5981 1.7333
H -3.3437 2.5006 0.9137
H 2.8891 0.2492 0.2715
C 2.7426 -0.4859 -0.5190
O -2.1099 3.1968 -1.2690
N -1.3483 0.2193 0.5058
O -0.2066 2.5876 -0.1793
O 1.2031 -0.9185 1.8841
H -0.0146 1.5839 2.4402
C -0.5661 -0.2538 3.4386
H -1.3463 1.7355 3.5738
H 3.2211 -2.9231 -1.6882
C -1.8233 0.8682 -0.7027
H -0.0409 0.7988 -1.9149
C 0.0103 -1.2052 2.4591
C -2.2691 2.3868 1.0409
H 1.4849 -2.5957 -1.7139
H 1.8929 -0.1816 -1.1303
H -2.0524 3.5597 -3.2547
H 4.6311 -2.2891 0.2893
O -0.3338 -1.0921 -3.4193
C -1.5970 2.3318 -0.3198
H -1.6197 -0.7525 0.5696
C 1.3117 -1.8819 0.9273
H -2.8308 0.5185 2.0106
H 2.1190 -3.8856 -0.6888
H 3.6289 -0.4900 -1.1530
C -1.9182 1.0007 1.6471
H -0.4704 3.1751 -2.5242
H 0.1401 -0.0927 4.2534
N -1.6494 1.5456 -2.9900
N -1.3534 -0.7503 -2.4685
H 0.1843 1.7715 0.1578
H -1.8866 3.2137 1.6346
N -0.5468 -2.2525 1.9557
H -1.4557 -0.7271 3.8525
H -2.9006 0.7338 -0.8721
C 3.7334 -2.2930 0.9075
H 3.5998 -3.2947 1.3149
C 2.3190 -2.8891 -1.0774
C -1.5252 2.9119 -2.5633
C 2.5255 -1.8881 0.0555
C -1.1115 0.6030 -2.0126
C -0.9226 1.0946 2.7981
H -1.1580 -1.3849 -1.6998
N 0.3103 -2.6946 0.9345
H -2.6223 1.3110 -3.1546
SMILES: CC(C)(C)c1nnc(CC[C@H]2C[C@]3(O)OCN[C@H](NO)[C@H]3N2)o1